Bond lengths and angles (computed, gas phase, atoms numbered as in the SMILES, hydrogens last):

O=Cc1cc(C(F)(F)F)n[nH]1

bond: length (Å)
O1=C2: 1.212
C2-C3: 1.461
C3:C4: 1.383
C4:C5: 1.401
C5-C6: 1.493
C6-F7: 1.338
C6-F8: 1.333
C6-F9: 1.333
C5:N10: 1.333
N10:N11: 1.327
N11:C3: 1.354

angle: value (degrees)
O1-C2-C3: 122.2
C2-C3-C4: 132.5
C2-C3-N11: 121.2
C4-C3-N11: 106.3
C3-C4-C5: 103.8
C4-C5-C6: 127.9
C4-C5-N10: 112.3
C6-C5-N10: 119.8
C5-C6-F7: 109.9
C5-C6-F8: 112.0
C5-C6-F9: 112.1
F7-C6-F8: 107.6
F7-C6-F9: 107.7
F8-C6-F9: 107.3

O=Cc1cc([C@H]2CO2)[nH]n1

bond: length (Å)
O1=C2: 1.211
C2-C3: 1.465
C3:C4: 1.411
C4:C5: 1.374
C5-C6: 1.473
C6-C7: 1.466
C7-O8: 1.431
C5:N9: 1.357
N9:N10: 1.334
N10:C3: 1.335
O8-C6: 1.430

angle: value (degrees)
O1-C2-C3: 123.3
C2-C3-C4: 128.9
C2-C3-N10: 119.2
C4-C3-N10: 111.9
C3-C4-C5: 104.2
C4-C5-C6: 133.0
C4-C5-N9: 106.4
C6-C5-N9: 120.5
C5-C6-C7: 121.0
C5-C6-O8: 114.4
C7-C6-O8: 59.2
C6-C7-O8: 59.1
C7-O8-C6: 61.7
C5-N9-N10: 113.4

O=Cc1cc(Cl)n[nH]1

bond: length (Å)
O1=C2: 1.212
C2-C3: 1.460
C3:C4: 1.383
C4:C5: 1.403
C5-Cl6: 1.705
C5:N7: 1.329
N7:N8: 1.335
N8:C3: 1.351

angle: value (degrees)
O1-C2-C3: 122.3
C2-C3-C4: 132.2
C2-C3-N8: 121.2
C4-C3-N8: 106.5
C3-C4-C5: 103.6
C4-C5-Cl6: 126.9
C4-C5-N7: 112.7
Cl6-C5-N7: 120.4
C5-N7-N8: 103.9
N7-N8-C3: 113.3

O=Cc1cc(OC(F)(F)F)n[nH]1

bond: length (Å)
O1=C2: 1.212
C2-C3: 1.461
C3:C4: 1.385
C4:C5: 1.402
C5-O6: 1.369
O6-C7: 1.349
C7-F8: 1.333
C7-F9: 1.333
C7-F10: 1.315
C5:N11: 1.323
N11:N12: 1.336
N12:C3: 1.348

angle: value (degrees)
O1-C2-C3: 122.3
C2-C3-C4: 131.8
C2-C3-N12: 121.4
C4-C3-N12: 106.8
C3-C4-C5: 103.0
C4-C5-O6: 130.9
C4-C5-N11: 113.3
O6-C5-N11: 115.9
C5-O6-C7: 117.6
O6-C7-F8: 112.3
O6-C7-F9: 112.3
O6-C7-F10: 107.5
F8-C7-F9: 107.1
F8-C7-F10: 108.8

O=Cc1ccn[nH]1

bond: length (Å)
O1=C2: 1.213
C2-C3: 1.457
C3:C4: 1.384
C4:C5: 1.403
C5:N6: 1.335
N6:N7: 1.333
N7:C3: 1.353

angle: value (degrees)
O1-C2-C3: 122.7
C2-C3-C4: 132.3
C2-C3-N7: 121.5
C4-C3-N7: 106.2
C3-C4-C5: 104.4
C4-C5-N6: 111.6
C5-N6-N7: 104.7
N6-N7-C3: 113.1